Bonds broken and formed, calculated (isolated molecules, 298.15 K, bond dissociation enthalpies in kJ/mol, ±2 kJ/mol):

CC(C)(C)C=CC=C=O + hydrogen sulfide, S → methanethiol, CS + CC(C)C=CC=C=O
Broken: C-C in CC(C)(C)C=CC=C=O 291, S-H in hydrogen sulfide, S 380
Formed: C-S in methanethiol, CS 311, C-H in CC(C)C=CC=C=O 333
ΔH = 671 - 644 = 27 kJ/mol